## Computed enthalpies of isomers (gas phase, 298.15 K)

### C7H8O2 (±0.8 kJ/mol)

| isomer | enthalpy above the lowest of these (kJ/mol) |
| --- | --- |
| CC(=O)/C=C/C=C/C=O | 0.0 |
| CC(=O)/C=C\C=C\C=O | 6.6 |
| CC(=O)/C=C/C=C\C=O | 10.7 |
| CC(=O)/C=C\C=C/C=O | 20.5 |

### C10H10 (±1.9 kJ/mol)

| isomer | enthalpy above the lowest of these (kJ/mol) |
| --- | --- |
| C=Cc1ccc(C=C)cc1 | 0.0 |
| CCC#Cc1ccccc1 | 46.7 |
| C#CCc1ccc(C)cc1 | 64.3 |
| CC#CC1C=CC=CC=C1 | 184.7 |